**Calculated isomers of C17H26N2O4 (isolated molecules, 298.15 K, machine-learned potential, ±1.4 kJ/mol)**

{"isomer": "CCOc1ccc(C(C)(C)CC(=O)O[C@@H]2CCC[C@H]2NO)nc1", "relative_enthalpy_kj_per_mol": 2.1}
{"isomer": "CCOc1ccc(C(C)(C)CC(=O)O[C@@H]2CCC[C@@H]2NO)nc1", "relative_enthalpy_kj_per_mol": 0.0}